## Isomers (computed, isolated molecules, 298.15 K, ±1 kJ/mol)

### C10H20N2

| isomer | enthalpy above the lowest of these (kJ/mol) |
| --- | --- |
| C1CCN[C@@H]2CCCN[C@H]2CC1 | 0.0 |
| C1CCN[C@@H]2CCCN[C@@H]2CC1 | 4.9 |

### C9H13NO3

| isomer | enthalpy above the lowest of these (kJ/mol) |
| --- | --- |
| COC[C@@H](O)[C@@H](O)c1ccncc1 | 0.0 |
| COC[C@@H](O)[C@H](O)c1ccncc1 | 0.6 |

### C12H21N3O3

| isomer | enthalpy above the lowest of these (kJ/mol) |
| --- | --- |
| O=C(NC1CCCC1)N[C@@H]1CCC[C@@H]([N+](=O)[O-])C1 | 0.0 |
| O=C(NC1CCCC1)N[C@@H]1CCC[C@H]([N+](=O)[O-])C1 | 0.4 |